## Reaction enthalpies from bond strengths (computed, isolated molecules, 298.15 K, bond dissociation enthalpies in kJ/mol, ±1.8 kJ/mol)

C=C(O)CC + C -> C=C(O)CCC + [H][H]: ΔH 52.7 kJ/mol
  broken: C-H in C=C(O)CC 426.8, C-H in C 438.0
  formed: C-C in C=C(O)CCC 376.7, H-H in [H][H] 435.4

CN=C(CN)OC + [H][H] -> CN=CCN + CO: ΔH -16.3 kJ/mol
  broken: C-O in CN=C(CN)OC 391.3, H-H in [H][H] 435.4
  formed: C-H in CN=CCN 404.9, O-H in CO 438.1

[N-]=[N+]=CC(F)(F)F + O -> [N-]=[N+]=CO + FC(F)F: ΔH 86.7 kJ/mol
  broken: C-C in [N-]=[N+]=CC(F)(F)F 389.8, O-H in O 496.4
  formed: C-O in [N-]=[N+]=CO 353.4, C-H in FC(F)F 446.1